Deprotonation enthalpies of CS(=O)(=O)C1CCN(S(C)(=O)=O)C1 (computed, isolated molecules, 298.15 K, machine-learned potential, ±2 kJ/mol)

ion formed: atom; deprotonation enthalpy (kJ/mol)
[CH2-]S(=O)(=O)C1CCN(S(C)(=O)=O)C1: C; 1474
CS(=O)(=O)[C-]1CCN(S(C)(=O)=O)C1: C; 1481
[CH2-]S(=O)(=O)N1CCC(S(C)(=O)=O)C1: C; 1487